Calculated electron affinities of radicals (isolated molecules, 298.15 K, ±2 kJ/mol)

| radical | anion | electron affinity (kJ/mol) |
| --- | --- | --- |
| C=CC(C[O])OC=CCN | C=CC(C[O-])OC=CCN | 229.5 |
| C=CC(Cc1ccccc1)OC=C[CH]C(C)=O | C=CC(Cc1ccccc1)OC=C[CH-]C(C)=O | 166.1 |
| [CH2]C(=O)CC=COC(C=C)Cc1ccccc1 | C=CC(Cc1ccccc1)OC=CCC([CH2-])=O | 192.4 |
| C=CC(F)OC=C[CH]C(=O)O | C=CC(F)OC=C[CH-]C(=O)O | 185.5 |
| C=CC(F)OC=CCC([O])=O | C=CC(F)OC=CCC(=O)[O-] | 343.4 |